# Geometry and vibrations (calculated, gas phase, Å, at the energy minimum)

## CN[C@]1(SC)OCC[C@@]1(F)C#Cc1ccnc(CN)c1NC(C)=O, C16H21FN4O2S

45
C16H21FN4O2S
C -0.98 -0.67 -1.58
H -2.76 3.84 -0.13
C 2.05 -2.55 -1.82
H 0.02 1.49 2.21
H 3.91 0.02 1.77
H 3.84 -3.71 -2.05
H 0.87 0.58 0.40
H -2.77 0.07 -3.91
C 2.14 -1.03 0.04
C 0.61 0.90 2.89
O -3.67 1.76 -1.45
C 1.36 -0.22 2.21
C 3.46 -1.45 0.27
C -2.02 3.35 0.50
C -2.60 -0.46 1.18
N 4.72 -1.79 2.39
H -2.50 2.94 1.38
H -1.63 -0.08 1.47
H -1.37 1.05 -3.45
C 3.34 -2.94 -1.48
H -0.02 0.47 3.66
C -3.26 1.92 -2.81
O 1.83 -1.16 2.82
H 3.87 -2.06 2.88
N 1.52 -0.06 0.85
H -1.25 4.07 0.79
H -4.17 1.95 -3.40
H 5.28 -0.56 0.82
H -2.46 -1.39 0.63
N 4.03 -2.40 -0.48
C -2.69 1.02 -0.77
H 5.10 -2.63 1.97
C 1.44 -1.57 -1.04
C 0.12 -1.11 -1.35
C 4.36 -0.86 1.33
S -1.20 2.04 -0.41
N -3.31 0.56 0.43
H -2.73 2.86 -2.92
H 1.54 -2.98 -2.67
C -2.36 0.73 -3.14
C -2.27 -0.05 -1.83
H 1.34 1.54 3.38
F -3.27 -1.01 -1.82
H -3.17 -0.68 2.08
H -4.25 0.26 0.18

Vibrational wavenumbers, cm⁻¹: 27, 31, 39, 48, 64, 76, 88, 95, 103, 107, 114, 130, 132, 154, 161, 169, 177, 203, 219, 226, 248, 273, 303, 316, 321, 334, 345, 372, 386, 409, 421, 434, 464, 508, 529, 537, 557, 563, 579, 589, 630, 638, 646, 667, 701, 732, 738, 763, 801, 813, 851, 863, 884, 909, 927, 957, 965, 979, 982, 986, 987, 992, 1025, 1031, 1041, 1061, 1094, 1107, 1124, 1125, 1150, 1165, 1167, 1191, 1201, 1236, 1249, 1267, 1267, 1276, 1283, 1289, 1310, 1350, 1356, 1373, 1395, 1401, 1405, 1456, 1456, 1463, 1477, 1480, 1481, 1487, 1493, 1494, 1496, 1507, 1525, 1530, 1538, 1598, 1634, 1662, 1762, 2298, 3027, 3053, 3058, 3059, 3062, 3094, 3108, 3130, 3131, 3132, 3144, 3154, 3157, 3158, 3162, 3180, 3215, 3495, 3538, 3542, 3582
Zero-point energy: 952.3 kJ/mol
Entropy at 298.15 K (vibrations below 60 cm^-1 counted as 60): 705.6 J/(mol K)
Rotational constants (GHz): 0.406, 0.141, 0.119

## CN[C@]1(Sc2cncc([N+](=O)[O-])c2)CCCNC1, C11H16N4O2S

34
C11H16N4O2S
C 0.04 0.89 0.57
C -1.42 2.47 1.86
H 2.30 0.62 -2.65
H -1.69 3.68 0.11
O 0.95 -5.07 -2.28
H -0.70 0.53 -1.42
N 0.99 -4.27 -1.35
C 1.40 -1.95 -0.65
C -0.71 1.34 -0.69
H 0.53 1.76 2.50
S 1.83 0.65 0.18
H -1.56 -0.28 0.86
H -3.20 3.02 0.76
H -0.59 -0.11 3.15
C -2.15 2.79 0.57
N -0.56 -0.35 1.01
N -2.09 1.63 -0.32
H 1.18 -2.23 0.36
C 0.02 2.05 1.58
H 0.84 -0.88 2.46
C 2.03 -0.39 -2.35
H -1.43 3.34 2.52
H -1.96 1.66 2.37
H -0.19 2.20 -1.11
H -0.68 -1.77 2.52
C 1.74 -0.65 -1.01
O 0.76 -4.54 -0.18
H -2.64 1.79 -1.15
N 2.00 -1.31 -3.32
C 1.66 -2.55 -2.98
C -0.24 -0.78 2.36
H 1.62 -3.29 -3.76
H 0.57 2.89 1.16
C 1.36 -2.89 -1.67

Vibrational wavenumbers, cm⁻¹: 25, 36, 44, 53, 134, 137, 166, 178, 194, 213, 223, 240, 307, 324, 328, 335, 391, 413, 423, 436, 445, 453, 521, 530, 537, 546, 659, 696, 702, 706, 758, 781, 784, 865, 894, 907, 916, 925, 930, 948, 958, 993, 1020, 1040, 1046, 1070, 1113, 1125, 1134, 1146, 1156, 1163, 1185, 1204, 1211, 1223, 1260, 1263, 1314, 1319, 1326, 1343, 1367, 1380, 1385, 1420, 1434, 1454, 1467, 1477, 1483, 1490, 1493, 1499, 1508, 1514, 1535, 1581, 1606, 1640, 2946, 2977, 2994, 3037, 3046, 3076, 3090, 3092, 3093, 3098, 3122, 3181, 3219, 3258, 3523, 3545
Zero-point energy: 728.2 kJ/mol
Entropy at 298.15 K (vibrations below 60 cm^-1 counted as 60): 542.1 J/(mol K)
Rotational constants (GHz): 0.723, 0.225, 0.206

## CN[C@]1([N+](=O)[O-])CC[C@@](Br)(C#Cn2cccn2)C[C@H](C#N)C1, C14H16BrN5O2

38
C14H16BrN5O2
N -1.03 0.81 -2.46
N 1.16 1.96 3.59
C -0.98 -1.15 0.15
C 0.85 1.62 4.87
H 0.73 -2.45 -0.09
N -2.75 -2.48 1.56
H -2.34 -1.21 -1.51
Br 3.24 -1.40 0.45
C -1.98 -1.88 0.94
C -0.47 -0.66 -2.37
C 1.36 0.33 -0.84
H -1.12 -2.47 -1.53
H 0.68 0.59 5.13
O -1.79 1.21 -1.60
H -2.52 -0.46 -4.15
H -1.11 -0.09 0.38
C 0.43 -1.62 0.56
C 1.03 -0.48 -2.08
H 2.29 0.86 -0.97
C 1.40 0.38 1.60
H 1.45 0.02 -2.95
C -1.96 -1.40 -4.17
C 1.47 -0.50 0.45
H 0.44 -1.99 1.58
H -1.90 -1.75 -5.20
C 0.83 2.78 5.59
O -0.64 1.47 -3.41
H -0.03 -0.78 -4.32
H 0.61 2.89 6.64
N 1.35 3.31 3.44
N -0.60 -1.27 -3.65
H 1.23 4.85 4.81
C 1.29 1.14 2.53
C 1.14 3.79 4.65
C -1.29 -1.41 -1.33
H 0.60 1.10 -0.66
H 1.47 -1.48 -2.04
H -2.51 -2.15 -3.60

Vibrational wavenumbers, cm⁻¹: 18, 21, 27, 55, 61, 80, 91, 104, 113, 115, 135, 158, 181, 207, 225, 247, 264, 284, 295, 321, 330, 350, 375, 413, 421, 450, 456, 495, 510, 531, 550, 562, 608, 608, 640, 649, 653, 727, 761, 762, 806, 841, 858, 862, 866, 908, 909, 926, 950, 959, 992, 1013, 1023, 1054, 1060, 1086, 1094, 1114, 1124, 1158, 1166, 1179, 1217, 1224, 1227, 1244, 1268, 1288, 1311, 1314, 1336, 1342, 1365, 1378, 1382, 1398, 1408, 1432, 1439, 1468, 1479, 1483, 1485, 1493, 1505, 1510, 1517, 1544, 1573, 1600, 2291, 2335, 3002, 3055, 3060, 3063, 3071, 3081, 3107, 3111, 3119, 3125, 3128, 3149, 3257, 3272, 3289, 3551
Zero-point energy: 778.2 kJ/mol
Entropy at 298.15 K (vibrations below 60 cm^-1 counted as 60): 641.8 J/(mol K)
Rotational constants (GHz): 0.290, 0.140, 0.123